Distorted molecules: calculated positions (Å) and forces (meV/Å, ±9); atoms in the order of the SMILES, hydrogens last

# FC(F)(F)O[C@H](Cl)CC1CCC1

Energy above the relaxed shape: 304 meV

atom x y z Fx Fy Fz
F1 3.412 -1.295 1.499 549 311 -391
C2 2.109 -1.516 1.640 661 2593 -3836
F3 1.722 -2.236 0.580 -86 -32 -726
F4 1.928 -2.178 2.639 -959 -3530 5315
O5 1.394 -0.381 1.760 -117 664 -433
C6 1.534 0.559 0.708 -57 -32 87
Cl7 2.770 1.771 1.148 -1 12 0
C8 0.196 1.219 0.488 20 8 -6
C9 -0.826 0.239 -0.048 26 15 -27
C10 -0.609 -0.357 -1.461 -24 26 26
C11 -2.132 -0.245 -1.686 -23 -6 0
C12 -2.178 0.795 -0.546 16 13 -39
H13 1.899 0.064 -0.189 2 -3 -2
H14 -0.129 1.657 1.433 -3 2 2
H15 0.340 2.033 -0.224 -10 0 -2
H16 -0.996 -0.564 0.670 -1 -9 5
H17 -0.147 -1.338 -1.539 11 -11 -3
H18 -0.068 0.349 -2.095 2 -7 1
H19 -2.480 0.063 -2.669 4 -5 4
H20 -2.640 -1.165 -1.401 5 3 -2
H21 -2.057 1.807 -0.935 -1 -13 11
H22 -3.022 0.775 0.139 -17 -1 16

Bond to hydrogen, length, relaxed length, force on H away from its neighbour:
C6–H13 1.088 1.088 4
C8–H14 1.091 1.091 3
C8–H15 1.091 1.091 0
C9–H16 1.091 1.091 10
C10–H17 1.087 1.087 15
C10–H18 1.092 1.092 -4
C11–H19 1.087 1.087 -6
C11–H20 1.089 1.089 -5
C12–H21 1.091 1.091 -16
C12–H22 1.087 1.087 23

# CC(=O)O[C@H](Br)CC[C@@H]1CO1

Energy above the relaxed shape: 325 meV

atom x y z Fx Fy Fz
C1 -1.488 1.817 2.213 -56 1752 -2271
C2 -1.540 1.417 0.710 -115 338 2336
O3 -1.791 2.136 -0.209 133 -280 -209
O4 -1.305 0.076 0.661 -196 -195 -1278
C5 -1.298 -0.437 -0.663 567 -992 387
Br6 -3.117 -0.902 -1.263 339 192 165
C7 -0.424 -1.710 -0.697 -1241 -223 977
C8 1.005 -1.443 -0.238 -56 -1878 568
C9 1.722 -0.510 -1.091 256 2115 -1039
C10 2.755 0.391 -0.568 -836 334 -1164
O11 1.404 0.924 -0.826 1216 -1258 77
H12 -1.634 2.927 2.235 4 -1090 237
H13 -2.256 1.288 2.723 -567 -307 500
H14 -0.527 1.574 2.607 573 -254 315
H15 -0.929 0.331 -1.320 -151 176 -348
H16 -0.888 -2.469 0.001 399 788 -774
H17 -0.479 -2.133 -1.707 152 166 195
H18 1.541 -2.424 -0.272 -311 599 51
H19 1.025 -1.126 0.809 -53 115 -210
H20 1.706 -0.711 -2.178 157 18 679
H21 3.517 0.777 -1.261 -358 -183 504
H22 3.008 0.316 0.472 145 68 303

Bond to hydrogen, length, relaxed length, force on H away from its neighbour:
C1–H12 1.120 1.084 -1076
C1–H13 1.063 1.088 802
C1–H14 1.067 1.088 690
C5–H15 1.076 1.085 286
C7–H16 1.131 1.089 -1170
C7–H17 1.096 1.090 -251
C8–H18 1.118 1.092 -676
C8–H19 1.094 1.091 -169
C9–H20 1.106 1.087 -673
C10–H21 1.100 1.081 -630
C10–H22 1.073 1.083 323

# CN(C)C[C@H](N)[SiH3]

Energy above the relaxed shape: 504 meV

atom x y z Fx Fy Fz
C1 -0.356 1.038 2.216 934 -339 2381
N2 -0.747 0.414 1.011 2623 -1386 -946
C3 -1.763 1.125 0.354 77 2658 1366
C4 0.490 0.287 0.134 -543 -1335 2150
C5 0.300 -0.713 -0.936 -2350 -676 -1604
N6 0.021 -2.041 -0.363 -816 93 1279
Si7 1.783 -0.917 -2.007 1498 611 -387
H8 0.040 2.079 2.119 -57 -511 -133
H9 0.404 0.384 2.779 -865 1077 -990
H10 -1.207 1.081 2.900 -83 164 -95
H11 -2.057 0.659 -0.515 -753 -1026 -1899
H12 -2.601 1.224 1.040 -234 -21 -146
H13 -1.419 2.172 0.111 -350 -534 -19
H14 1.337 -0.090 0.768 -820 438 -261
H15 0.769 1.223 -0.268 274 1405 -469
H16 -0.584 -0.391 -1.619 1247 -176 845
H17 -0.741 -1.972 0.349 981 159 -765
H18 -0.323 -2.683 -1.057 65 -71 -295
H19 3.018 -1.111 -1.149 -566 -5 -336
H20 2.028 0.349 -2.813 -185 -589 272
H21 1.634 -2.070 -2.921 -78 61 50

Bond to hydrogen, length, relaxed length, force on H away from its neighbour:
C1–H8 1.118 1.101 -484
C1–H9 1.150 1.088 -1669
C1–H10 1.093 1.087 12
C3–H11 1.029 1.088 2284
C3–H12 1.087 1.088 86
C3–H13 1.129 1.101 -598
C4–H14 1.123 1.092 -913
C4–H15 1.056 1.103 1496
C5–H16 1.163 1.099 -1493
N6–H17 1.045 1.013 -1226
N6–H18 1.006 1.010 227
Si7–H19 1.516 1.476 -651
Si7–H20 1.521 1.479 -664
Si7–H21 1.479 1.478 -71

# O=C[C@H]1C[C@@H]1CO

Energy above the relaxed shape: 3059 meV

atom x y z Fx Fy Fz
O1 -1.148 -0.180 -3.040 399 -79 7250
C2 -1.222 -0.270 -1.651 2938 2422 -10891
C3 -0.472 0.414 -0.701 3692 1038 -1749
C4 -1.122 0.892 0.442 2423 1196 4657
C5 -0.107 -0.266 0.598 -2092 -1319 -810
C6 1.195 -0.158 1.168 4086 1918 -2576
O7 2.225 -1.071 0.494 -1346 2081 -4063
H8 -1.983 -0.811 -1.426 -4738 -3673 2170
H9 0.309 1.104 -1.050 -389 -525 -339
H10 -2.029 0.553 0.782 -2297 -73 228
H11 -0.629 1.763 0.956 -1291 -551 -827
H12 -0.448 -1.297 0.720 -664 461 -231
H13 1.302 -0.524 2.127 -216 -470 2106
H14 1.557 0.945 1.123 -307 -1707 120
H15 2.225 -0.865 -0.627 -199 -718 4953

Bond to hydrogen, length, relaxed length, force on H away from its neighbour:
C2–H8 0.960 1.108 6331
C3–H9 1.099 1.081 -498
C4–H10 1.026 1.079 2130
C4–H11 1.125 1.080 -1370
C5–H12 1.093 1.082 -254
C6–H13 1.032 1.089 2101
C6–H14 1.162 1.096 -1721
O7–H15 1.140 0.960 -5001

# C#CCC[C@H](F)C#CC

Energy above the relaxed shape: 8033 meV

atom x y z Fx Fy Fz
C1 -2.025 0.684 -3.296 23212 5010 10830
C2 -0.824 1.012 -2.704 -8804 -3334 -5221
C3 0.530 1.213 -2.147 -16119 2658 12784
C4 0.735 0.365 -0.828 -181 3757 -404
C5 -0.308 0.483 0.304 3275 4838 -3266
F6 -0.252 1.839 0.608 -269 1735 787
C7 0.061 -0.222 1.391 -1786 4596 -3880
C8 0.314 -1.082 2.069 3020 -10076 11273
C9 0.545 -1.999 3.495 5970 12708 -4010
H10 -2.794 0.541 -3.644 -13969 -2468 -6214
H11 0.310 2.229 -1.753 1531 -145 -367
H12 1.174 1.071 -2.672 13182 -2333 -11038
H13 0.731 -0.620 -0.921 711 -4462 -1547
H14 1.731 0.757 -0.604 -209 -554 1204
H15 -1.254 0.408 -0.032 -3177 -1243 -1210
H16 -0.120 -2.569 3.588 -10097 -7877 1544
H17 0.711 -1.267 4.306 -694 -336 -495
H18 1.393 -2.480 3.421 4403 -2473 -770

Bond to hydrogen, length, relaxed length, force on H away from its neighbour:
C1–H10 0.856 1.062 15486
C3–H11 1.112 1.089 -566
C3–H12 0.843 1.089 17339
C4–H13 0.989 1.090 4585
C4–H14 1.094 1.090 -142
C5–H15 1.007 1.091 3482
C9–H16 0.881 1.087 12884
C9–H17 1.105 1.088 -690
C9–H18 0.978 1.089 5094

# COC/C=C/OCCCl

Energy above the relaxed shape: 9491 meV

atom x y z Fx Fy Fz
C1 -2.736 1.002 2.545 -5725 8951 1644
O2 -1.976 0.320 1.826 7161 -3042 -4080
C3 -0.996 1.231 0.916 -6766 3473 -53
C4 -0.167 0.568 0.071 8277 -6451 2113
C5 -0.229 0.051 -1.220 2584 861 12433
O6 0.585 -0.583 -1.825 5887 -5365 -5836
C7 1.776 -1.213 -1.301 -5338 5661 12584
C8 2.446 -1.939 -2.184 10518 7176 -1674
Cl9 3.880 -2.709 -1.410 -28 181 296
H10 -3.427 1.680 1.831 160 -1259 822
H11 -3.476 0.513 3.183 748 -433 120
H12 -2.362 2.053 3.027 257 -2654 117
H13 -0.655 2.241 1.490 -802 -2810 -1016
H14 -1.762 1.480 0.029 263 883 2294
H15 0.792 0.046 0.855 -2246 1242 -2521
H16 -0.847 0.592 -1.575 -8494 5693 -6838
H17 1.374 -1.824 -0.184 1041 1209 -3435
H18 2.381 -0.233 -0.585 -1269 -2901 -2706
H19 2.110 -2.668 -2.615 -4509 -7217 -5209
H20 3.007 -1.007 -2.882 -1719 -3195 949

Bond to hydrogen, length, relaxed length, force on H away from its neighbour:
C1–H10 1.203 1.096 -1289
C1–H11 1.093 1.086 -243
C1–H12 1.215 1.095 -2170
C3–H13 1.211 1.097 -3052
C3–H14 1.198 1.098 -1683
C4–H15 1.344 1.081 -3555
C5–H16 0.895 1.081 12022
C7–H17 1.335 1.093 -3740
C7–H18 1.356 1.092 -4091
C8–H19 0.911 1.085 9902
C8–H20 1.292 1.085 -3562

# Cc1ccc(/C=C/S)cc1

Energy above the relaxed shape: 7716 meV

atom x y z Fx Fy Fz
C1 0.555 2.024 -2.838 5003 -4361 2290
C2 0.266 1.072 -1.487 12103 4513 -9464
C3 1.352 0.474 -0.944 -3022 -2992 4725
C4 0.825 -0.317 0.261 10490 1803 -4722
C5 -0.406 -0.180 0.605 -363 -7085 9375
C6 -0.819 -1.142 1.961 17342 -3365 -5284
C7 0.104 -2.088 2.619 -1149 2740 -3304
S8 -0.380 -3.070 4.085 89 1209 -1549
C9 -1.324 0.354 -0.094 -7333 1579 609
C10 -0.898 1.015 -1.189 -15830 561 1116
H11 1.707 1.457 -3.246 -3302 2339 965
H12 0.673 3.006 -2.469 413 1067 -56
H13 -0.091 1.931 -3.636 -1638 -282 -1303
H14 2.375 0.440 -1.229 325 223 -356
H15 1.799 -0.777 0.648 -2375 -1 649
H16 -1.616 -1.014 2.268 -13816 2174 5382
H17 1.171 -2.212 2.066 -2636 -30 1923
H18 -1.609 -2.491 4.073 405 -367 236
H19 -2.436 0.290 0.380 2575 399 -1824
H20 -1.865 1.390 -1.773 2719 -122 594

Bond to hydrogen, length, relaxed length, force on H away from its neighbour:
C1–H11 1.347 1.088 -4100
C1–H12 1.056 1.091 1019
C1–H13 1.031 1.088 2060
C3–H14 1.063 1.083 401
C4–H15 1.145 1.081 -1801
C6–H16 0.864 1.085 14986
C7–H17 1.208 1.083 -3205
S8–H18 1.359 1.338 -525
C9–H19 1.211 1.082 -3101
C10–H20 1.190 1.083 -2539

# CC#C[C@@H]1C=C[C@H](OC(F)(F)F)C=C1

Energy above the relaxed shape: 473 meV

atom x y z Fx Fy Fz
C1 3.678 -2.526 -1.247 1613 2375 -1203
C2 2.319 -2.102 -1.016 -2571 706 371
C3 1.143 -1.776 -0.856 2892 -806 -78
C4 -0.208 -1.356 -0.558 -1232 -151 -1268
C5 -0.587 -0.149 -1.401 321 -1138 377
C6 -1.174 0.906 -0.870 370 1590 -2247
C7 -1.456 1.102 0.547 -1319 6 -58
O8 -0.803 2.283 1.016 -138 886 248
C9 -1.628 3.241 1.502 2064 325 -1260
F10 -0.801 4.256 1.877 -1459 -799 -241
F11 -2.321 2.813 2.529 -538 317 400
F12 -2.480 3.681 0.541 362 -3 1007
C13 -1.007 -0.028 1.362 -135 -375 293
C14 -0.469 -1.131 0.876 744 -1526 1407
H15 3.834 -3.525 -0.992 204 -1634 532
H16 3.946 -2.419 -2.338 -346 -106 1029
H17 4.442 -1.886 -0.697 -1089 -771 -522
H18 -0.892 -2.183 -0.866 376 311 35
H19 -0.366 -0.216 -2.458 -51 84 68
H20 -1.359 1.743 -1.584 -137 -534 929
H21 -2.554 1.242 0.640 488 -54 229
H22 -1.179 0.067 2.404 -90 26 856
H23 -0.195 -1.989 1.569 -323 1271 -906

Bond to hydrogen, length, relaxed length, force on H away from its neighbour:
C1–H15 1.043 1.090 1726
C1–H16 1.129 1.088 -1087
C1–H17 1.138 1.088 -1417
C4–H18 1.117 1.098 -470
C5–H19 1.082 1.081 -82
C6–H20 1.116 1.082 -972
C7–H21 1.111 1.091 -470
C13–H22 1.060 1.081 858
C14–H23 1.136 1.082 -1590